**Calculated conformers (isolated molecules, atoms numbered as in the SMILES, hydrogens last, ±0.4 kJ/mol)**

**C[Si](C)(C)c1cnccc1C(=O)N[C@@H]1NCC[C@H]1C(F)(F)F**

| conformer | shape | ΔE (kJ/mol) |
| --- | --- | --- |
| 1 | C1-Si2-C5-C6 133°; C9-C10-C11-O12 142°; C10-C11-N13-C14 175°; C11-N13-C14-N15 -171°; C17-C18-C19-F20 -179° | 0.00 |
| 2 | C1-Si2-C5-C6 101°; C9-C10-C11-O12 -140°; C10-C11-N13-C14 173°; C11-N13-C14-N15 -91°; C17-C18-C19-F20 175° | 0.47 |
| 3 | C1-Si2-C5-C6 18°; C9-C10-C11-O12 135°; C10-C11-N13-C14 179°; C11-N13-C14-N15 63°; C17-C18-C19-F20 178° | 1.78 |
| 4 | C1-Si2-C5-C6 14°; C9-C10-C11-O12 135°; C10-C11-N13-C14 -173°; C11-N13-C14-N15 64°; C17-C18-C19-F20 177° | 5.06 |

**O=C(O[C@@H]1[C@@H]2CCC[C@@H]2[C@@H]1CCO)c1ccccc1**

| conformer | shape | ΔE (kJ/mol) |
| --- | --- | --- |
| 1 | O1-C2-O3-C4 0°; C2-O3-C4-C5 -171°; C9-C10-C11-C12 77°; C10-C11-C12-O13 63°; C11-C12-O13-H34 60° | 0.00 |
| 2 | O1-C2-O3-C4 -1°; C2-O3-C4-C5 -156°; C9-C10-C11-C12 172°; C10-C11-C12-O13 -65°; C11-C12-O13-H34 166° | 1.06 |
| 3 | O1-C2-O3-C4 -1°; C2-O3-C4-C5 -171°; C9-C10-C11-C12 152°; C10-C11-C12-O13 44°; C11-C12-O13-H34 48°; hydrogen bond O13-H···O1 1.91 Å | 3.22 |
| 4 | O1-C2-O3-C4 0°; C2-O3-C4-C5 -89°; C9-C10-C11-C12 66°; C10-C11-C12-O13 62°; C11-C12-O13-H34 -179° | 8.61 |
| 5 | O1-C2-O3-C4 1°; C2-O3-C4-C5 -87°; C9-C10-C11-C12 -176°; C10-C11-C12-O13 177°; C11-C12-O13-H34 -178° | 9.48 |

**NC(=O)/C(=N/[C@@]1(C=O)CC[C@@H]2C[C@]2(Cl)[C@@H](Cl)C1)c1cnn[nH]1**

| conformer | shape | ΔE (kJ/mol) |
| --- | --- | --- |
| 1 | H23-N1-C2-O3 -173°; N1-C2-C4-N5 -15°; C4-N5-C6-C7 44°; N5-C6-C7-O8 -156°; C2-C4-C18-C19 -162°; hydrogen bond N22-H···O3 1.90 Å | 0.00 |
| 2 | H23-N1-C2-O3 3°; N1-C2-C4-N5 8°; C4-N5-C6-C7 -175°; N5-C6-C7-O8 124°; C2-C4-C18-C19 170°; hydrogen bond N22-H···O3 1.87 Å | 0.29 |
| 3 | H23-N1-C2-O3 172°; N1-C2-C4-N5 14°; C4-N5-C6-C7 -45°; N5-C6-C7-O8 157°; C2-C4-C18-C19 162°; hydrogen bond N22-H···O3 1.90 Å | 0.94 |